A relaxed molecule, computed positions (Å). Atoms in the order of the SMILES, hydrogens last

O1: at (1.032, 4.136, 0.911)
B2: at (0.878, 2.811, 0.655)
O3: at (1.386, 1.893, 1.518)
C4: at (0.093, 2.400, -0.659)
O5: at (-0.111, 0.982, -0.760)
C6: at (1.000, 0.283, -1.115)
C7: at (1.119, -1.035, -0.920)
C8: at (0.099, -1.922, -0.287)
C9: at (-0.509, -1.579, 1.100)
C10: at (-1.843, -2.183, 0.610)
C11: at (-1.352, -1.967, -0.837)
H12: at (1.516, 4.292, 1.725)
H13: at (1.231, 0.989, 1.232)
H14: at (0.598, 2.768, -1.558)
H15: at (-0.901, 2.846, -0.661)
H16: at (1.782, 0.862, -1.594)
H17: at (2.037, -1.474, -1.287)
H18: at (0.486, -2.940, -0.248)
H19: at (-0.601, -0.501, 1.225)
H20: at (-0.033, -2.013, 1.977)
H21: at (-1.907, -3.243, 0.852)
H22: at (-2.764, -1.692, 0.914)
H23: at (-1.582, -2.727, -1.581)
H24: at (-1.645, -0.987, -1.209)

Bonds of each atom but hydrogen, with their lengths:
O1: B2 1.358, H12 0.960
B2: O1 1.358, O3 1.359, C4 1.585
O3: B2 1.359, H13 0.961
C4: B2 1.585, O5 1.436, H14 1.095, H15 1.089
O5: C4 1.436, C6 1.360
C6: O5 1.360, C7 1.338, H16 1.085
C7: C6 1.338, C8 1.493, H17 1.082
C8: C7 1.493, C9 1.553, C11 1.552, H18 1.090
C9: C8 1.553, C10 1.544, H19 1.089, H20 1.088
C10: C9 1.544, C11 1.543, H21 1.089, H22 1.087
C11: C8 1.552, C10 1.543, H23 1.088, H24 1.088

Double bond: C6=C7

SMILES: OB(O)CO/C=C\C1CCC1